Calculated forces (±0.009 eV/Å), one bond to hydrogen stretched or pressed. Atoms in the order of the SMILES, hydrogens last

molecule	bond	relaxed length (Å)	length (Å)	force on H, away from its neighbour (eV/Å)	energy above the relaxed shape (eV)
N#Cc1ccc(/C=C\C=C/CF)cc1	C10–H20	1.083	1.409	-4.715	1.038